Geometry (computed, isolated molecules, Å, at the energy minimum)

CP(C)C[C@H](O)[C@H](O)[SiH3], C5H15O2PSi:

Rotational constants (GHz): 1.748, 0.596, 0.541

24
CP(C)C[C@H](O)[C@H](O)[SiH3] C5H15O2PSi
C 1.79 2.16 1.40
P 0.44 0.96 1.73
C -1.02 2.04 1.45
C 0.46 0.04 0.14
C -0.52 -1.14 0.15
O -0.22 -2.03 1.22
C -0.45 -2.00 -1.10
O 0.83 -2.61 -1.23
Si -0.80 -1.10 -2.72
H 1.82 2.90 2.19
H 1.65 2.67 0.44
H 2.74 1.63 1.38
H -1.10 2.76 2.26
H -0.93 2.58 0.51
H -1.92 1.44 1.43
H 0.23 0.72 -0.69
H 1.47 -0.36 -0.02
H -1.54 -0.76 0.25
H 0.00 -1.51 2.00
H -1.22 -2.78 -0.98
H 1.01 -3.02 -0.38
H 0.31 -0.20 -3.08
H -2.04 -0.31 -2.56
H -0.99 -2.09 -3.80

O[C@H](C1CC1)[C@]12CCC[C@@H]1CNC2, C11H19NO:

Rotational constants (GHz): 1.193, 0.728, 0.571

32
O[C@H](C1CC1)[C@]12CCC[C@@H]1CNC2 C11H19NO
O -1.83 -0.73 -0.15
C -0.40 -0.82 -0.06
C -0.03 -1.85 0.96
C 1.14 -2.75 0.72
C -0.26 -3.30 0.60
C 0.17 0.58 0.26
C -0.66 1.29 1.33
C -1.77 2.05 0.52
C -1.39 1.97 -0.98
C 0.08 1.59 -0.89
C 1.00 1.01 -1.94
N 2.04 0.33 -1.11
C 1.69 0.48 0.32
H -2.16 -1.63 -0.09
H -0.00 -1.15 -1.03
H -0.24 -1.58 1.99
H 1.69 -2.59 -0.19
H 1.73 -3.06 1.57
H -0.61 -3.97 1.37
H -0.62 -3.51 -0.40
H -0.03 2.00 1.86
H -1.09 0.62 2.06
H -1.82 3.09 0.85
H -2.75 1.60 0.70
H -1.55 2.91 -1.49
H -1.97 1.19 -1.48
H 0.59 2.48 -0.49
H 1.44 1.76 -2.59
H 0.49 0.28 -2.57
H 2.96 0.71 -1.30
H 2.07 -0.38 0.88
H 2.09 1.39 0.78

O[C@H](C1CC1)[C@@]12CCC[C@H]1CNC2, C11H19NO:

Rotational constants (GHz): 1.227, 0.715, 0.588

32
O[C@H](C1CC1)[C@@]12CCC[C@H]1CNC2 C11H19NO
O -0.23 0.43 1.82
C -0.23 0.80 0.45
C -1.57 1.40 0.07
C -2.27 2.30 1.04
C -2.84 0.95 0.73
C 0.18 -0.33 -0.51
C 0.64 0.30 -1.83
C 2.10 0.76 -1.50
C 2.54 -0.01 -0.22
C 1.47 -1.08 -0.14
C 1.10 -1.98 1.02
N -0.38 -2.11 0.86
C -0.79 -1.51 -0.43
H -0.57 -0.48 1.85
H 0.52 1.60 0.37
H -1.66 1.68 -0.98
H -1.81 2.42 2.00
H -2.79 3.17 0.65
H -2.76 0.20 1.51
H -3.73 0.88 0.13
H 0.03 1.13 -2.16
H 0.64 -0.45 -2.62
H 2.15 1.83 -1.35
H 2.76 0.53 -2.34
H 3.55 -0.41 -0.31
H 2.52 0.63 0.66
H 1.64 -1.74 -1.00
H 1.33 -1.53 1.99
H 1.60 -2.95 0.96
H -0.70 -3.06 0.96
H -1.84 -1.23 -0.39
H -0.63 -2.18 -1.29